# Reaction thermochemistry (computed, gas phase, 298.15 K, from a machine-learned potential, ±0.03 eV)

reaction	reaction enthalpy (eV)
CC(CS(C)(=O)=O)C(F)(F)F + ClCl (chlorine) -> CS(=O)(=O)CC(CCl)C(F)(F)F + Cl (hydrogen chloride)	-1.101
CC(CS(C)(=O)=O)C(F)(F)F + ClCl (chlorine) -> CC(Cl)(CS(C)(=O)=O)C(F)(F)F + Cl (hydrogen chloride)	-1.046